Reaction enthalpies from bond strengths, calculated (gas phase, 298.15 K, bond dissociation enthalpies in kcal/mol, ±0.4 kcal/mol)

CP(C)CS + CCl -> C + CP(CS)CCl: ΔH -3.5 kcal/mol
  broken: H-C in CP(C)CS 97.0, C-Cl in CCl 83.6
  formed: H-C in C 104.7, C-Cl in CP(CS)CCl 79.4

CS + Cl -> CCl + S: ΔH 2.9 kcal/mol
  broken: C-S in CS 74.4, Cl-H in Cl 103.0
  formed: C-Cl in CCl 83.6, S-H in S 90.9

FC(F)(F)OCS + ClCl -> Cl + FC(F)(F)OC(S)Cl: ΔH -24.9 kcal/mol
  broken: H-C in FC(F)(F)OCS 95.9, Cl-Cl in ClCl 57.8
  formed: H-Cl in Cl 103.0, C-Cl in FC(F)(F)OC(S)Cl 75.6